Acidities (computed, isolated molecules, 298.15 K, from a machine-learned potential, ±2 kJ/mol)

O=CC(Cc1ccc(F)cc1)C(=O)O

ion formed: atom | deprotonation enthalpy (kJ/mol)
O=C[C-](Cc1ccc(F)cc1)C(=O)O: C | 1348
O=CC(Cc1ccc(F)cc1)C(=O)[O-]: O | 1372

O=CC(Cc1ccco1)c1ccco1

O=C[C-](Cc1ccco1)c1ccco1: C | 1438

O=CC(Cc1cccs1)c1ccc([N+](=O)[O-])cc1

O=C[C-](Cc1cccs1)c1ccc([N+](=O)[O-])cc1: C | 1375

O=CC(Cc1ccncc1)C(F)(F)F

O=C[C-](Cc1ccncc1)C(F)(F)F: C | 1400

O=CC(Cl)CCCl

O=C[C-](Cl)CCCl: C | 1452

O=CC(Cl)CO

O=C[C-](Cl)CO: C | 1449
O=CC(Cl)C[O-]: O | 1495

O=CC(Cl)Cc1ccc(Cl)cc1

O=C[C-](Cl)Cc1ccc(Cl)cc1: C | 1446